Enthalpies of homolysis, calculated (gas phase, 298.15 K, machine-learned potential, ±1.8 kJ/mol)

NC1C=COC1:

| bond | radicals formed | enthalpy of homolysis (kJ/mol) |
| --- | --- | --- |
| C-N | amino radical ([NH2]) + [CH]1C=COC1 | 292.6 |
| N-H | [NH]C1C=COC1 + hydrogen atom ([H]) | 421.3 |
| C-H | N[C]1C=COC1 + hydrogen atom ([H]) | 337.5 |
| C-H | NC1[C]=COC1 + hydrogen atom ([H]) | 495.3 |
| C-H | NC1C=[C]OC1 + hydrogen atom ([H]) | 482.2 |
| C-H | NC1[CH]OC=C1 + hydrogen atom ([H]) | 395.7 |

NCC1C=COC1:

| bond | radicals formed | enthalpy of homolysis (kJ/mol) |
| --- | --- | --- |
| C-N | amino radical ([NH2]) + [CH2]C1C=COC1 | 362.1 |
| C-C | [CH2]N + [CH]1C=COC1 | 273.7 |
| N-H | [NH]CC1C=COC1 + hydrogen atom ([H]) | 419.3 |
| C-H | N[CH]C1C=COC1 + hydrogen atom ([H]) | 382.6 |
| C-H | NC[C]1C=COC1 + hydrogen atom ([H]) | 343.5 |
| C-H | NCC1[C]=COC1 + hydrogen atom ([H]) | 495.1 |
| C-H | NCC1C=[C]OC1 + hydrogen atom ([H]) | 483.8 |
| C-H | NCC1[CH]OC=C1 + hydrogen atom ([H]) | 392.2 |